# Conformers (computed, isolated molecules, atoms numbered as in the SMILES, hydrogens last, machine-learned potential, ±0.1 kcal/mol)

## O=S(=O)(N[C@H]1CC[C@@H]1CCn1cccc1)[C@@H]1CCCCN1

| conformer | shape | relative energy (kcal/mol) |
| --- | --- | --- |
| 1 | O1-S2-N4-C5 160°; S2-N4-C5-C6 174°; C7-C8-C9-C10 -41°; C8-C9-C10-N11 -61°; C9-C10-N11-C12 -62°; S2 on C16 axial | 0.00 |
| 2 | O1-S2-N4-C5 -16°; S2-N4-C5-C6 -173°; C7-C8-C9-C10 78°; C8-C9-C10-N11 65°; C9-C10-N11-C12 -99°; S2 on C16 axial | 1.01 |
| 3 | O1-S2-N4-C5 -158°; S2-N4-C5-C6 130°; C7-C8-C9-C10 -48°; C8-C9-C10-N11 -162°; C9-C10-N11-C12 -36°; S2 on C16 equatorial | 1.06 |
| 4 | O1-S2-N4-C5 43°; S2-N4-C5-C6 -71°; C7-C8-C9-C10 -174°; C8-C9-C10-N11 68°; C9-C10-N11-C12 -137°; S2 on C16 axial | 1.10 |
| 5 | O1-S2-N4-C5 -60°; S2-N4-C5-C6 52°; C7-C8-C9-C10 165°; C8-C9-C10-N11 59°; C9-C10-N11-C12 61°; S2 on C16 axial | 2.55 |

## C=C[C@H](OC/C=C/[S@](C)=O)c1ccco1

| conformer | shape | relative energy (kcal/mol) |
| --- | --- | --- |
| 1 | C1-C2-C3-O4 -122°; C2-C3-O4-C5 173°; C3-O4-C5-C6 -179°; O4-C5-C6-C7 -1°; C6-C7-S8-C9 117° | 0.00 |
| 2 | C1-C2-C3-O4 -3°; C2-C3-O4-C5 169°; C3-O4-C5-C6 176°; O4-C5-C6-C7 -3°; C6-C7-S8-C9 117° | 0.10 |
| 3 | C1-C2-C3-O4 -122°; C2-C3-O4-C5 163°; C3-O4-C5-C6 -82°; O4-C5-C6-C7 -6°; C6-C7-S8-C9 118° | 0.11 |
| 4 | C1-C2-C3-O4 1°; C2-C3-O4-C5 92°; C3-O4-C5-C6 81°; O4-C5-C6-C7 7°; C6-C7-S8-C9 120° | 0.53 |
| 5 | C1-C2-C3-O4 -9°; C2-C3-O4-C5 -80°; C3-O4-C5-C6 168°; O4-C5-C6-C7 -1°; C6-C7-S8-C9 118° | 1.01 |

## C=C[C@H](OC/C=C/[S@@](C)=O)c1ccco1

| conformer | shape | relative energy (kcal/mol) |
| --- | --- | --- |
| 1 | C1-C2-C3-O4 -119°; C2-C3-O4-C5 70°; C3-O4-C5-C6 -179°; O4-C5-C6-C7 0°; C6-C7-S8-C9 -118° | 0.00 |
| 2 | C1-C2-C3-O4 -129°; C2-C3-O4-C5 167°; C3-O4-C5-C6 176°; O4-C5-C6-C7 -2°; C6-C7-S8-C9 -118° | 0.03 |
| 3 | C1-C2-C3-O4 -10°; C2-C3-O4-C5 -79°; C3-O4-C5-C6 164°; O4-C5-C6-C7 -4°; C6-C7-S8-C9 -118° | 0.67 |
| 4 | C1-C2-C3-O4 -130°; C2-C3-O4-C5 146°; C3-O4-C5-C6 70°; O4-C5-C6-C7 -117°; C6-C7-S8-C9 -112° | 1.09 |
| 5 | C1-C2-C3-O4 -129°; C2-C3-O4-C5 152°; C3-O4-C5-C6 73°; O4-C5-C6-C7 -124°; C6-C7-S8-C9 -115° | 1.13 |

## C=C[C@H](OC/C=C\[S@@](C)=O)c1ccco1

| conformer | shape | relative energy (kcal/mol) |
| --- | --- | --- |
| 1 | C1-C2-C3-O4 2°; C2-C3-O4-C5 175°; C3-O4-C5-C6 -69°; O4-C5-C6-C7 130°; C6-C7-S8-C9 126° | 0.00 |
| 2 | C1-C2-C3-O4 -120°; C2-C3-O4-C5 179°; C3-O4-C5-C6 92°; O4-C5-C6-C7 -134°; C6-C7-S8-C9 -121° | 0.59 |
| 3 | C1-C2-C3-O4 -123°; C2-C3-O4-C5 165°; C3-O4-C5-C6 169°; O4-C5-C6-C7 -75°; C6-C7-S8-C9 101° | 1.28 |

## CCCC(=N)OCCN

| conformer | shape | relative energy (kcal/mol) |
| --- | --- | --- |
| 1 | C1-C2-C3-C4 180°; C2-C3-C4-N5 -112°; C3-C4-O6-C7 -178°; C4-O6-C7-C8 176°; O6-C7-C8-N9 -62° | 0.00 |
| 2 | C1-C2-C3-C4 -180°; C2-C3-C4-N5 -111°; C3-C4-O6-C7 -178°; C4-O6-C7-C8 -179°; O6-C7-C8-N9 63° | 0.02 |
| 3 | C1-C2-C3-C4 61°; C2-C3-C4-N5 80°; C3-C4-O6-C7 176°; C4-O6-C7-C8 -175°; O6-C7-C8-N9 62° | 0.28 |
| 4 | C1-C2-C3-C4 59°; C2-C3-C4-N5 -117°; C3-C4-O6-C7 -178°; C4-O6-C7-C8 83°; O6-C7-C8-N9 178° | 0.61 |
| 5 | C1-C2-C3-C4 180°; C2-C3-C4-N5 -110°; C3-C4-O6-C7 -177°; C4-O6-C7-C8 83°; O6-C7-C8-N9 178° | 0.99 |

## C=C[C@@H](C[C@@H](C=C)[C@H]1CO1)c1ccc(N)cc1

| conformer | shape | relative energy (kcal/mol) |
| --- | --- | --- |
| 1 | C1-C2-C3-C4 -130°; C2-C3-C4-C5 -175°; C3-C4-C5-C6 62°; C4-C5-C6-C7 -115°; C4-C5-C8-C9 -146° | 0.00 |
| 2 | C1-C2-C3-C4 -4°; C2-C3-C4-C5 -177°; C3-C4-C5-C6 67°; C4-C5-C6-C7 -125°; C4-C5-C8-C9 -29° | 0.61 |
| 3 | C1-C2-C3-C4 115°; C2-C3-C4-C5 -177°; C3-C4-C5-C6 72°; C4-C5-C6-C7 9°; C4-C5-C8-C9 93° | 1.34 |
| 4 | C1-C2-C3-C4 -3°; C2-C3-C4-C5 -178°; C3-C4-C5-C6 68°; C4-C5-C6-C7 132°; C4-C5-C8-C9 91° | 1.62 |
| 5 | C1-C2-C3-C4 -132°; C2-C3-C4-C5 -176°; C3-C4-C5-C6 61°; C4-C5-C6-C7 38°; C4-C5-C8-C9 -139° | 2.02 |